## Calculated vibrations (gas phase, harmonic)

### CCOCC(C)(C)c1cn[nH]c1, C9H16N2O

Frequencies (harmonic, cm-1): 37, 54, 72, 77, 151, 165, 206, 246, 251, 274, 294, 317, 343, 346, 440, 460, 496, 515, 672, 676, 703, 816, 824, 851, 878, 911, 946, 956, 966, 992, 1017, 1049, 1062, 1066, 1150, 1162, 1170, 1184, 1190, 1211, 1248, 1272, 1304, 1310, 1338, 1379, 1388, 1401, 1407, 1417, 1420, 1452, 1489, 1493, 1498, 1500, 1504, 1509, 1517, 1521, 1536, 1612, 2967, 2982, 3007, 3014, 3031, 3038, 3049, 3102, 3112, 3129, 3130, 3133, 3134, 3244, 3270, 3691
Zero-point energy: 6.679 eV
Entropy at 298.15 K (vibrations below 60 cm^-1 counted as 60): 472.3 J/(mol K)
Rotational constants (GHz): 2.114, 0.439, 0.421

### COC(=O)/C(=N/c1ccc(C(N)=O)cc1)[C@@]12CCC[C@@H]1CCCN2, C18H23N3O3

Frequencies (harmonic, cm-1): 30, 32, 41, 46, 56, 81, 90, 101, 113, 122, 153, 155, 171, 187, 208, 240, 242, 259, 285, 324, 348, 373, 374, 389, 396, 416, 425, 452, 493, 504, 511, 547, 575, 589, 599, 646, 658, 668, 683, 715, 723, 764, 785, 793, 799, 808, 844, 854, 859, 871, 878, 888, 909, 932, 951, 968, 972, 996, 1006, 1018, 1032, 1051, 1056, 1074, 1093, 1096, 1128, 1134, 1145, 1146, 1148, 1179, 1184, 1191, 1195, 1221, 1228, 1232, 1249, 1269, 1285, 1310, 1312, 1319, 1329, 1333, 1339, 1345, 1367, 1370, 1374, 1382, 1397, 1403, 1439, 1479, 1480, 1485, 1492, 1494, 1497, 1505, 1506, 1514, 1518, 1539, 1608, 1628, 1652, 1712, 1755, 1768, 2928, 3025, 3046, 3059, 3064, 3067, 3072, 3075, 3086, 3094, 3098, 3106, 3116, 3130, 3149, 3182, 3186, 3194, 3201, 3211, 3552, 3598, 3728
Zero-point energy: 10.778 eV
Entropy at 298.15 K (vibrations below 60 cm^-1 counted as 60): 652.7 J/(mol K)
Rotational constants (GHz): 0.398, 0.150, 0.134